**Calculated bond strengths (isolated molecules, 298.15 K, ±0.5 kcal/mol)**

NCCNC(=O)C(N)C1CC1

| bond | radicals formed | bond dissociation enthalpy (kcal/mol) |
| --- | --- | --- |
| C-C | [CH2]N + [CH2]NC(=O)C(N)C1CC1 | 76.0 |
| C-N | NCCNC(=O)[CH]C1CC1 + amino radical ([NH2]) | 78.9 |
| C-C | NCCN[C]=O + N[CH]C1CC1 | 80.8 |
| C-H | NCCNC(=O)[C](N)C1CC1 + hydrogen atom ([H]) | 81.8 |
| C-C | N[CH]C(=O)NCCN + [CH]1CC1 | 82.3 |
| C-N | amino radical ([NH2]) + [CH2]CNC(=O)C(N)C1CC1 | 86.8 |
| C-H | N[CH]CNC(=O)C(N)C1CC1 + hydrogen atom ([H]) | 92.2 |
| C-H | NC[CH]NC(=O)C(N)C1CC1 + hydrogen atom ([H]) | 93.8 |
| C-N | [NH]CCN + NC([C]=O)C1CC1 | 98.3 |
| N-H | [NH]CCNC(=O)C(N)C1CC1 + hydrogen atom ([H]) | 99.1 |
| C-N | [CH2]CN + [NH]C(=O)C(N)C1CC1 | 99.3 |
| N-H | [NH]C(C(=O)NCCN)C1CC1 + hydrogen atom ([H]) | 100.8 |
| C-H | NCCNC(=O)C(N)[C]1CC1 + hydrogen atom ([H]) | 106.8 |
| N-H | NCC[N]C(=O)C(N)C1CC1 + hydrogen atom ([H]) | 108.8 |
| C-H | NCCNC(=O)C(N)C1[CH]C1 + hydrogen atom ([H]) | 109.0 |

NCCNC(=O)C(N)CN

| bond | radicals formed | bond dissociation enthalpy (kcal/mol) |
| --- | --- | --- |
| C-C | N[CH]C(=O)NCCN + [CH2]N | 69.4 |
| C-C | [CH2]N + [CH2]NC(=O)C(N)CN | 76.5 |
| C-C | NCCN[C]=O + N[CH]CN | 83.0 |
| C-H | NCCNC(=O)[C](N)CN + hydrogen atom ([H]) | 86.4 |
| C-N | NC[CH]C(=O)NCCN + amino radical ([NH2]) | 86.5 |
| C-N | amino radical ([NH2]) + [CH2]CNC(=O)C(N)CN | 87.3 |
| C-N | [CH2]C(N)C(=O)NCCN + amino radical ([NH2]) | 89.5 |
| C-H | N[CH]CNC(=O)C(N)CN + hydrogen atom ([H]) | 91.7 |
| C-H | NC[CH]NC(=O)C(N)CN + hydrogen atom ([H]) | 93.6 |
| C-H | N[CH]C(N)C(=O)NCCN + hydrogen atom ([H]) | 94.4 |
| C-N | [NH]CCN + NCC(N)[C]=O | 99.6 |
| N-H | [NH]CCNC(=O)C(N)CN + hydrogen atom ([H]) | 100.3 |
| N-H | [NH]CC(N)C(=O)NCCN + hydrogen atom ([H]) | 100.6 |
| C-N | [CH2]CN + [NH]C(=O)C(N)CN | 101.3 |
| N-H | [NH]C(CN)C(=O)NCCN + hydrogen atom ([H]) | 101.9 |
| N-H | NCC[N]C(=O)C(N)CN + hydrogen atom ([H]) | 110.9 |

NCCNC(=O)C(N)CO

| bond | radicals formed | bond dissociation enthalpy (kcal/mol) |
| --- | --- | --- |
| C-C | N[CH]C(=O)NCCN + [CH2]O | 74.2 |
| C-C | [CH2]N + [CH2]NC(=O)C(N)CO | 77.2 |
| C-C | NCCN[C]=O + N[CH]CO | 84.8 |
| C-N | NCCNC(=O)[CH]CO + amino radical ([NH2]) | 86.0 |
| C-H | NCCNC(=O)[C](N)CO + hydrogen atom ([H]) | 87.4 |
| C-N | amino radical ([NH2]) + [CH2]CNC(=O)C(N)CO | 88.0 |
| C-H | N[CH]CNC(=O)C(N)CO + hydrogen atom ([H]) | 92.8 |
| C-H | NCCNC(=O)C(N)[CH]O + hydrogen atom ([H]) | 94.1 |
| C-H | NC[CH]NC(=O)C(N)CO + hydrogen atom ([H]) | 96.8 |
| C-O | [CH2]C(N)C(=O)NCCN + hydroxyl radical ([OH]) | 98.6 |
| N-H | [NH]CCNC(=O)C(N)CO + hydrogen atom ([H]) | 100.2 |
| C-N | [NH]CCN + NC([C]=O)CO | 100.5 |
| N-H | [NH]C(CO)C(=O)NCCN + hydrogen atom ([H]) | 100.9 |
| C-N | [CH2]CN + [NH]C(=O)C(N)CO | 101.3 |
| O-H | NCCNC(=O)C(N)C[O] + hydrogen atom ([H]) | 107.8 |
| N-H | NCC[N]C(=O)C(N)CO + hydrogen atom ([H]) | 108.9 |

NCCNC(=O)C(N)N

| bond | radicals formed | bond dissociation enthalpy (kcal/mol) |
| --- | --- | --- |
| C-N | N[CH]C(=O)NCCN + amino radical ([NH2]) | 72.7 |
| C-C | [CH2]N + [CH2]NC(=O)C(N)N | 75.3 |
| C-H | NCCNC(=O)[C](N)N + hydrogen atom ([H]) | 80.5 |
| C-C | NCCN[C]=O + N[CH]N | 81.3 |
| C-N | amino radical ([NH2]) + [CH2]CNC(=O)C(N)N | 86.0 |
| C-H | NC[CH]NC(=O)C(N)N + hydrogen atom ([H]) | 90.8 |
| C-H | N[CH]CNC(=O)C(N)N + hydrogen atom ([H]) | 90.9 |
| C-N | [NH]CCN + NC(N)[C]=O | 98.6 |
| N-H | [NH]C(N)C(=O)NCCN + hydrogen atom ([H]) | 99.0 |
| C-N | [CH2]CN + [NH]C(=O)C(N)N | 99.6 |
| N-H | [NH]CCNC(=O)C(N)N + hydrogen atom ([H]) | 99.8 |
| N-H | NCC[N]C(=O)C(N)N + hydrogen atom ([H]) | 108.1 |

NCCNC(=O)C(N)[N+](=O)[O-]

| bond | radicals formed | bond dissociation enthalpy (kcal/mol) |
| --- | --- | --- |
| C-N | N[CH]C(=O)NCCN + O=[N+][O-] | 45.3 |
| C-C | NCCN[C]=O + N[CH][N+](=O)[O-] | 70.4 |
| C-H | NCCNC(=O)[C](N)[N+](=O)[O-] + hydrogen atom ([H]) | 75.6 |
| C-C | [CH2]N + [CH2]NC(=O)C(N)[N+](=O)[O-] | 77.2 |
| C-N | amino radical ([NH2]) + [CH2]CNC(=O)C(N)[N+](=O)[O-] | 86.9 |
| C-N | NCCNC(=O)[CH][N+](=O)[O-] + amino radical ([NH2]) | 87.4 |
| C-H | NC[CH]NC(=O)C(N)[N+](=O)[O-] + hydrogen atom ([H]) | 91.2 |
| C-H | N[CH]CNC(=O)C(N)[N+](=O)[O-] + hydrogen atom ([H]) | 91.6 |
| N-H | [NH]CCNC(=O)C(N)[N+](=O)[O-] + hydrogen atom ([H]) | 99.5 |
| C-N | [CH2]CN + [NH]C(=O)C(N)[N+](=O)[O-] | 100.6 |
| C-N | [NH]CCN + NC([C]=O)[N+](=O)[O-] | 101.9 |
| N-H | [NH]C(C(=O)NCCN)[N+](=O)[O-] + hydrogen atom ([H]) | 103.3 |
| N-H | NCC[N]C(=O)C(N)[N+](=O)[O-] + hydrogen atom ([H]) | 109.1 |

NCCNC(=O)C(N)c1ccc(Cl)cc1

| bond | radicals formed | bond dissociation enthalpy (kcal/mol) |
| --- | --- | --- |
| C-C | NCCN[C]=O + N[CH]c1ccc(Cl)cc1 | 69.9 |
| C-N | NCCNC(=O)[CH]c1ccc(Cl)cc1 + amino radical ([NH2]) | 73.5 |
| C-C | [CH2]N + [CH2]NC(=O)C(N)c1ccc(Cl)cc1 | 77.4 |
| C-H | NCCNC(=O)[C](N)c1ccc(Cl)cc1 + hydrogen atom ([H]) | 77.6 |
| C-C | N[CH]C(=O)NCCN + Clc1cc[c]cc1 | 87.1 |
| C-N | amino radical ([NH2]) + [CH2]CNC(=O)C(N)c1ccc(Cl)cc1 | 87.8 |
| C-H | N[CH]CNC(=O)C(N)c1ccc(Cl)cc1 + hydrogen atom ([H]) | 92.5 |
| C-H | NC[CH]NC(=O)C(N)c1ccc(Cl)cc1 + hydrogen atom ([H]) | 95.8 |
| C-Cl | NCCNC(=O)C(N)c1cc[c]cc1 + chlorine atom ([Cl]) | 97.1 |
| C-N | [NH]CCN + NC([C]=O)c1ccc(Cl)cc1 | 100.2 |
| C-N | [CH2]CN + [NH]C(=O)C(N)c1ccc(Cl)cc1 | 100.6 |
| N-H | [NH]CCNC(=O)C(N)c1ccc(Cl)cc1 + hydrogen atom ([H]) | 101.1 |
| N-H | [NH]C(C(=O)NCCN)c1ccc(Cl)cc1 + hydrogen atom ([H]) | 101.7 |
| N-H | NCC[N]C(=O)C(N)c1ccc(Cl)cc1 + hydrogen atom ([H]) | 110.1 |
| C-H | NCCNC(=O)C(N)c1[c]cc(Cl)cc1 + hydrogen atom ([H]) | 113.4 |
| C-H | NCCNC(=O)C(N)c1c[c]c(Cl)cc1 + hydrogen atom ([H]) | 114.4 |